## Reaction energies, calculated (gas phase, 298.15 K, machine-learned potential, ±0.8 kcal/mol)

| reaction | reaction enthalpy (kcal/mol) |
| --- | --- |
| COc1ccc(-c2ncccc2SC)cc1 + hydrogen peroxide, OO -> COc1ccc(-c2ncccc2S(C)=O)cc1 + water, O | -52.2 |
| COc1ccc(-c2ncccc2SC)cc1 + nitric acid, O[N+](=O)[O-] -> COc1ccc(-c2nccc([N+](=O)[O-])c2SC)cc1 + water, O | -23.7 |
| 3-methoxypyridine, COc1cccnc1 + nitric acid, O[N+](=O)[O-] -> COc1cnccc1[N+](=O)[O-] + water, O | -23.1 |
| 3-methoxypyridine, COc1cccnc1 + chlorine, ClCl -> COc1cncc(Cl)c1 + hydrogen chloride, Cl | -28.7 |
| COc1cccnc1C(C)C + chlorine, ClCl -> COc1cc(Cl)cnc1C(C)C + hydrogen chloride, Cl | -28.8 |
| COc1cccnc1C(C)C + nitric acid, O[N+](=O)[O-] -> COc1c([N+](=O)[O-])ccnc1C(C)C + water, O | -22.7 |
| COc1cccnc1Cc1ccccc1 + chlorine, ClCl -> COc1cccnc1C(Cl)c1ccccc1 + hydrogen chloride, Cl | -26.3 |
| COc1cccnc1Cc1ccccc1 + nitric acid, O[N+](=O)[O-] -> COc1c([N+](=O)[O-])ccnc1Cc1ccccc1 + water, O | -22.5 |
| COc1cccnc1NC(C)=O + water, O -> acetic acid, CC(=O)O + COc1cccnc1N | -1.5 |
| COc1cccnc1NC(C)=O + chlorine, ClCl -> CC(=O)Nc1ncccc1OCCl + hydrogen chloride, Cl | -29.1 |
| COc1cccnc1OC + chlorine, ClCl -> COc1ncccc1OCCl + hydrogen chloride, Cl | -30.6 |
| COc1cccnc1OC + nitric acid, O[N+](=O)[O-] -> COc1ccc([N+](=O)[O-])nc1OC + water, O | -30.5 |
| COc1cccnc1OP(=O)(O)O + nitric acid, O[N+](=O)[O-] -> COc1ccc([N+](=O)[O-])nc1OP(=O)(O)O + water, O | -28.5 |
| COc1cccnc1OP(=O)(O)O + chlorine, ClCl -> COc1ccc(Cl)nc1OP(=O)(O)O + hydrogen chloride, Cl | -28.7 |
| COc1ncccc1C + chlorine, ClCl -> Cc1cccnc1OCCl + hydrogen chloride, Cl | -29.6 |
| COc1ncccc1C + chlorine, ClCl -> COc1ncccc1CCl + hydrogen chloride, Cl | -26.4 |